## Electron affinities of radicals, calculated (isolated molecules, 298.15 K, ±2 kJ/mol)

radical: anion, electron affinity (kJ/mol)
CC(=O)[CH]C1=CCCC1: CC(=O)[CH-]C1=CCCC1, 165.4
CC(=O)[CH]C1C=CCC1: CC(=O)[CH-]C1C=CCC1, 173.7
CC(=O)[CH]C1CCC=C1Cc1ccccc1: CC(=O)[CH-]C1CCC=C1Cc1ccccc1, 183.3
[CH2]C(=O)CC1C=CCC1: [CH2-]C(=O)CC1C=CCC1, 186.0
[CH2]C(=O)CC1=CCCC1: [CH2-]C(=O)CC1=CCCC1, 186.5
[CH2]C(=O)NC1=CCCC1CC(C)=O: [CH2-]C(=O)NC1=CCCC1CC(C)=O, 193.2
[CH2]C(=O)CC1CCC=C1Cc1ccccc1: [CH2-]C(=O)CC1CCC=C1Cc1ccccc1, 203.9
CC(=O)[CH]C1CCC=C1NC(C)=O: CC(=O)[CH-]C1CCC=C1NC(C)=O, 244.3
CC(=O)CC1CCC=C1[N]C(C)=O: CC(=O)CC1CCC=C1[N-]C(C)=O, 246.6
[CH2]C(=O)CC1CCC=C1NC(C)=O: [CH2-]C(=O)CC1CCC=C1NC(C)=O, 266.3